Enthalpies of homolysis (calculated, isolated molecules, 298.15 K, from a machine-learned potential, ±0.5 kcal/mol)

**O=[N+]([O-])C1CCCN1**

| bond | radicals formed | enthalpy of homolysis (kcal/mol) |
| --- | --- | --- |
| N-H | O=[N+]([O-])C1CCC[N]1 + hydrogen atom, [H] | 99.8 |
| C-H | O=[N+]([O-])C1[CH]CCN1 + hydrogen atom, [H] | 97.8 |
| C-H | O=[N+]([O-])C1C[CH]CN1 + hydrogen atom, [H] | 97.6 |
| C-H | O=[N+]([O-])C1CC[CH]N1 + hydrogen atom, [H] | 93.1 |
| C-H | O=[N+]([O-])[C]1CCCN1 + hydrogen atom, [H] | 81.9 |
| C-N | O=[N+][O-] + [CH]1CCCN1 | 59.5 |

**CC(=O)CC1CN1CC(C)=O**

| bond | radicals formed | enthalpy of homolysis (kcal/mol) |
| --- | --- | --- |
| C-H | CC(=O)C[C]1CN1CC(C)=O + hydrogen atom, [H] | 104.5 |
| C-H | CC(=O)CC1[CH]N1CC(C)=O + hydrogen atom, [H] | 104.2 |
| C-H | [CH2]C(=O)CC1CN1CC(C)=O + hydrogen atom, [H] | 96.4 |
| C-H | [CH2]C(=O)CN1CC1CC(C)=O + hydrogen atom, [H] | 96.0 |
| C-C | [CH2]C(C)=O + CC(=O)CN1[CH]C1 | 91.5 |
| C-H | CC(=O)[CH]C1CN1CC(C)=O + hydrogen atom, [H] | 90.8 |
| C-H | CC(=O)[CH]N1CC1CC(C)=O + hydrogen atom, [H] | 86.0 |
| C-C | methyl radical, [CH3] + CC(=O)CN1CC1C[C]=O | 85.2 |
| C-C | CC(=O)CC1CN1C[C]=O + methyl radical, [CH3] | 85.2 |
| C-C | acetyl radical, C[C]=O + [CH2]C1CN1CC(C)=O | 81.9 |
| C-C | [CH2]N1CC1CC(C)=O + acetyl radical, C[C]=O | 79.4 |
| C-N | CC(=O)CC1C[N]1 + [CH2]C(C)=O | 74.5 |

**CS(=O)(=O)C1CC(N)C(=O)O1**

| bond | radicals formed | enthalpy of homolysis (kcal/mol) |
| --- | --- | --- |
| C-H | [CH2]S(=O)(=O)C1CC(N)C(=O)O1 + hydrogen atom, [H] | 105.0 |
| N-H | CS(=O)(=O)C1CC([NH])C(=O)O1 + hydrogen atom, [H] | 100.7 |
| C-H | CS(=O)(=O)C1[CH]C(N)C(=O)O1 + hydrogen atom, [H] | 99.8 |
| C-H | CS(=O)(=O)[C]1CC(N)C(=O)O1 + hydrogen atom, [H] | 98.6 |
| C-N | CS(=O)(=O)C1C[CH]C(=O)O1 + amino radical, [NH2] | 81.6 |
| C-H | CS(=O)(=O)C1C[C](N)C(=O)O1 + hydrogen atom, [H] | 80.3 |
| C-S | methyl radical, [CH3] + NC1CC([S](=O)=O)OC1=O | 73.2 |
| C-S | C[S](=O)=O + NC1C[CH]OC1=O | 68.8 |